Geometry, calculated (gas phase, Å, at the energy minimum):

CC(=O)O[C@@H]1C(=O)NC(=O)[C@@H]1[SiH3], C6H9NO4Si:

Rotational constants (GHz): 1.215, 0.653, 0.497

21
CC(=O)O[C@@H]1C(=O)NC(=O)[C@@H]1[SiH3] C6H9NO4Si
C 0.90 -0.11 -0.36
H 0.82 1.72 3.11
O 2.00 1.86 -1.31
C 1.30 0.89 -1.44
Si -1.95 -0.52 -0.36
H -2.24 0.89 -0.68
N 0.71 0.46 -2.61
C 0.62 -0.06 1.96
H -0.82 1.10 2.99
H 0.86 0.91 -3.50
C -0.14 -0.63 -2.46
O -0.72 -1.17 -3.37
H -2.91 -1.41 -1.05
H 1.77 -0.73 -0.12
O 0.98 -1.20 2.02
H -2.02 -0.74 1.09
H 0.36 0.27 4.04
H -0.07 -2.02 -0.84
C 0.22 0.81 3.11
C -0.21 -0.95 -0.99
O 0.52 0.63 0.79

CC(=O)O[C@@H]1C(=O)NC(=O)[C@@H]1c1ccc(F)cc1, C12H10FNO4:

Rotational constants (GHz): 0.580, 0.351, 0.271

28
CC(=O)O[C@@H]1C(=O)NC(=O)[C@@H]1c1ccc(F)cc1 C12H10FNO4
N 1.79 -0.84 2.55
H -1.16 -0.98 -3.53
C -2.19 2.31 -0.15
O 1.17 1.21 3.38
C 1.38 -1.77 1.60
H 2.23 0.14 -0.11
H -1.09 -0.36 2.55
O -2.63 0.13 0.77
F 0.87 0.37 -4.37
C 0.35 -0.83 -0.48
C -0.29 -0.06 1.87
H -1.60 2.27 -1.06
H -3.24 2.35 -0.39
C 0.96 0.25 2.70
H -1.49 -1.70 -1.17
C 0.70 -0.03 -3.10
C -0.60 -1.15 -1.45
O 1.96 -2.80 1.35
C -0.43 -0.75 -2.77
C -1.90 1.07 0.64
C 0.11 -1.24 0.96
H -0.65 -2.02 0.99
H -1.88 3.19 0.41
O -0.67 1.13 1.20
H 2.54 0.86 -2.46
C 1.48 -0.11 -0.85
C 1.66 0.30 -2.16
H 2.65 -0.95 3.07

CC(=O)O[C@@H]1C(=O)NC(=O)[C@@H]1c1ccncc1, C11H10N2O4:

Rotational constants (GHz): 0.603, 0.478, 0.339

27
CC(=O)O[C@@H]1C(=O)NC(=O)[C@@H]1c1ccncc1 C11H10N2O4
H -2.30 -1.21 0.04
C -0.95 1.93 -2.36
O 0.77 -1.40 3.26
H -0.55 2.05 1.56
C -0.24 -0.10 1.45
O 0.15 1.62 -0.32
O 2.28 2.47 1.38
C -1.07 1.74 -0.89
C 1.53 1.57 1.62
C 1.05 -1.48 -0.23
N 1.76 0.53 2.51
H -0.62 0.99 -2.81
H -2.11 -2.72 -1.91
C 1.05 -2.32 -1.34
H -1.92 2.21 -2.77
H -1.24 -0.14 1.89
C -1.32 -1.51 -0.32
C -0.16 -1.06 0.29
H 1.99 -2.66 -1.76
C -1.22 -2.36 -1.42
H 2.00 -1.16 0.20
H -0.21 2.69 -2.59
C 0.78 -0.45 2.53
C 0.12 1.35 1.07
H 2.57 0.50 3.11
N -0.05 -2.76 -1.94
O -2.09 1.68 -0.25

CC(=O)O[C@@H]1C(=O)NC(=O)[C@H]1c1ccncc1, C11H10N2O4:

Rotational constants (GHz): 0.780, 0.342, 0.280

27
CC(=O)O[C@@H]1C(=O)NC(=O)[C@H]1c1ccncc1 C11H10N2O4
H 0.36 -2.39 -2.85
H -2.51 -2.85 2.58
C -0.84 -2.11 1.52
H 1.53 1.39 1.64
C 1.30 3.34 0.77
C -0.95 -1.84 -1.31
C 0.58 -0.18 -0.38
N 0.94 4.11 -0.26
O 0.05 -2.73 1.00
O -1.85 -2.63 -1.43
C 0.37 2.10 -1.44
H -1.66 -1.55 3.41
C -1.52 -2.45 2.81
H 0.21 4.11 -2.18
H 1.14 -0.64 0.43
H 1.68 3.87 1.64
C 0.74 1.31 -0.36
H -1.55 0.11 -0.69
O -1.37 -1.00 0.96
H 0.00 1.66 -2.36
C 1.22 1.96 0.77
C -0.88 -0.67 -0.32
O 2.16 -0.60 -2.21
H -0.94 -3.19 3.34
C 1.12 -0.83 -1.66
N 0.18 -1.76 -2.09
C 0.49 3.48 -1.34

CC(C)(C)[C@@H]1C(=O)NC(=O)[C@H]1C(F)(F)F, C9H12F3NO2:

Rotational constants (GHz): 0.825, 0.530, 0.433

27
CC(C)(C)[C@@H]1C(=O)NC(=O)[C@H]1C(F)(F)F C9H12F3NO2
F 1.93 -2.20 1.54
C 0.86 1.92 -0.40
C 1.64 -0.94 1.92
H -0.66 -0.07 -2.76
C 0.31 -0.52 -0.19
H 1.29 -0.79 -0.58
H -1.80 2.15 -0.91
H 0.79 2.13 0.67
O -0.88 -2.13 -1.62
H 0.62 2.85 -0.92
O -1.22 -1.62 2.89
H 0.11 0.49 1.77
C -1.54 1.19 -0.47
H 1.02 0.45 -2.67
C 0.00 0.70 -2.37
F 2.63 -0.16 1.49
H -2.25 0.45 -0.84
H -1.67 1.28 0.61
H 1.89 1.66 -0.63
H -0.25 1.65 -2.83
C 0.31 -0.49 1.35
C -0.80 -1.44 1.78
H -1.96 -2.78 0.66
C -0.10 0.82 -0.85
C -0.65 -1.65 -0.53
F 1.64 -0.91 3.25
N -1.26 -2.06 0.64

CC(C)(C)[C@@H]1C(=O)NC(=O)[C@H]1C1CC1, C11H17NO2:

Rotational constants (GHz): 0.910, 0.606, 0.467

31
CC(C)(C)[C@@H]1C(=O)NC(=O)[C@H]1C1CC1 C11H17NO2
C 1.21 1.48 -0.90
N 0.88 2.43 0.06
H -3.67 -0.42 -0.97
C -2.05 0.88 -0.18
H 0.93 -3.03 0.33
O -0.56 2.70 1.83
H -2.68 -1.17 0.35
H -2.09 1.50 -1.07
H 1.45 -0.30 1.87
C 0.37 0.24 -0.64
H 2.78 0.19 0.81
C -0.67 0.71 0.40
H 2.76 -2.24 -1.04
C 2.07 -0.61 1.03
H -0.12 -0.03 -1.57
O 2.03 1.66 -1.76
H -0.73 0.04 1.26
H 1.35 3.32 0.13
C 0.33 -2.15 0.12
C -3.23 0.95 0.73
H -0.30 -1.97 0.99
H 1.59 -1.65 -2.23
H 2.85 -0.57 -1.62
H 2.65 -1.48 1.35
H -4.04 1.61 0.47
C -3.01 -0.27 -0.13
C -0.15 2.05 0.90
C 1.24 -0.96 -0.20
H -3.04 0.86 1.79
C 2.17 -1.37 -1.34
H -0.32 -2.38 -0.73